## Geometry (calculated, isolated molecules, Å, at the energy minimum)

20
C10H8ClN
H -1.3137 -3.3690 1.1498
C 0.9273 -0.1280 -0.2544
H 2.8217 0.6575 0.3816
C -1.3560 -0.8867 -0.9899
H -0.0654 -2.1152 1.0715
Cl -2.5723 -3.2078 -1.3544
C 2.1547 3.1779 0.9236
H -0.4409 3.4311 0.3667
C -0.0646 2.4333 0.1952
C -0.6318 -2.8364 0.4890
H 0.0526 -3.5712 0.0647
C -0.9020 1.4336 -0.2711
C -1.4132 -2.1609 -0.5867
N 2.8625 4.0082 1.3123
C 1.7757 0.8653 0.2104
C -0.4267 0.1348 -0.4847
H -2.0709 -0.5609 -1.7348
C 1.2796 2.1484 0.4437
H 1.3259 -1.1091 -0.4673
H -1.9425 1.6549 -0.4652
SMILES: C/C(Cl)=C\c1ccc(C#N)cc1